A relaxed molecule, computed positions (Å). Atoms in the order of the SMILES, hydrogens last

C=CC[C@H]1NC(=O)[C@H]1[S@@](C)=O

22
C=CC[C@H]1NC(=O)[C@H]1[S@@](C)=O
C -2.64 2.37 -0.43
C -2.26 1.26 -1.08
C -1.51 0.14 -0.43
C -0.10 0.06 -1.01
N 0.77 1.18 -0.65
C 1.74 0.44 -0.05
O 2.79 0.70 0.47
C 0.96 -0.86 -0.34
S 0.44 -1.78 1.13
C 2.11 -2.31 1.56
O 0.03 -0.79 2.16
H -2.43 2.50 0.62
H -3.16 3.16 -0.94
H -2.48 1.16 -2.13
H -2.01 -0.81 -0.62
H -1.45 0.29 0.65
H -0.15 -0.10 -2.09
H 0.67 2.18 -0.78
H 1.46 -1.56 -1.01
H 2.48 -2.98 0.79
H 2.74 -1.43 1.66
H 2.02 -2.83 2.51

Angles: C1–C2–C3 123°, C2–C3–C4 110°, C3–C4–N5 115°, C3–C4–C8 120°, N5–C4–C8 87°, C4–N5–C6 97°, N5–C6–O7 134°, N5–C6–C8 91°, O7–C6–C8 135°, C4–C8–C6 86°, C4–C8–S9 117°, C6–C8–S9 115°, C8–S9–C10 94°, C8–S9–O11 108°, C10–S9–O11 107°